**Calculated bond lengths and angles (isolated molecules, atoms numbered as in the SMILES, hydrogens last)**

O=C[C@@]1(NS(=O)(=O)C2CCCCCC2)COCC[C@H]2CCCC[C@H]21:

{"bond": "O1=C2", "length_angstrom": 1.205}
{"bond": "C2-C3", "length_angstrom": 1.520}
{"bond": "C3-N4", "length_angstrom": 1.478}
{"bond": "N4-S5", "length_angstrom": 1.646}
{"bond": "S5=O6", "length_angstrom": 1.432}
{"bond": "S5=O7", "length_angstrom": 1.434}
{"bond": "S5-C8", "length_angstrom": 1.787}
{"bond": "C8-C9", "length_angstrom": 1.532}
{"bond": "C9-C10", "length_angstrom": 1.531}
{"bond": "C10-C11", "length_angstrom": 1.527}
{"bond": "C11-C12", "length_angstrom": 1.524}
{"bond": "C12-C13", "length_angstrom": 1.527}
{"bond": "C13-C14", "length_angstrom": 1.530}
{"bond": "C3-C15", "length_angstrom": 1.550}
{"bond": "C15-O16", "length_angstrom": 1.408}
{"bond": "O16-C17", "length_angstrom": 1.426}
{"bond": "C17-C18", "length_angstrom": 1.518}
{"bond": "C18-C19", "length_angstrom": 1.527}
{"bond": "C19-C20", "length_angstrom": 1.532}
{"bond": "C20-C21", "length_angstrom": 1.522}
{"bond": "C21-C22", "length_angstrom": 1.522}
{"bond": "C22-C23", "length_angstrom": 1.525}
{"bond": "C23-C24", "length_angstrom": 1.539}
{"bond": "C24-C3", "length_angstrom": 1.564}
{"bond": "C14-C8", "length_angstrom": 1.532}
{"bond": "C24-C19", "length_angstrom": 1.548}

{"angle": "O1-C2-C3", "value_degrees": 123.2}
{"angle": "C2-C3-N4", "value_degrees": 108.7}
{"angle": "C2-C3-C15", "value_degrees": 110.4}
{"angle": "C2-C3-C24", "value_degrees": 111.5}
{"angle": "N4-C3-C15", "value_degrees": 110.8}
{"angle": "N4-C3-C24", "value_degrees": 104.2}
{"angle": "C15-C3-C24", "value_degrees": 111.2}
{"angle": "C3-N4-S5", "value_degrees": 121.3}
{"angle": "N4-S5-O6", "value_degrees": 107.7}
{"angle": "N4-S5-O7", "value_degrees": 107.3}
{"angle": "N4-S5-C8", "value_degrees": 104.2}
{"angle": "O6-S5-O7", "value_degrees": 121.0}
{"angle": "O6-S5-C8", "value_degrees": 108.0}
{"angle": "O7-S5-C8", "value_degrees": 107.4}

O=C[C@@]1(NS(=O)(=O)c2ccc(CCO)nc2)C[C@@H](F)SCN1:

{"bond": "O1=C2", "length_angstrom": 1.202}
{"bond": "C2-C3", "length_angstrom": 1.539}
{"bond": "C3-N4", "length_angstrom": 1.480}
{"bond": "N4-S5", "length_angstrom": 1.634}
{"bond": "S5=O6", "length_angstrom": 1.426}
{"bond": "S5=O7", "length_angstrom": 1.429}
{"bond": "S5-C8", "length_angstrom": 1.759}
{"bond": "C8:C9", "length_angstrom": 1.393}
{"bond": "C9:C10", "length_angstrom": 1.380}
{"bond": "C10:C11", "length_angstrom": 1.401}
{"bond": "C11-C12", "length_angstrom": 1.505}
{"bond": "C12-C13", "length_angstrom": 1.522}
{"bond": "C13-O14", "length_angstrom": 1.411}
{"bond": "C11:N15", "length_angstrom": 1.337}
{"bond": "N15:C16", "length_angstrom": 1.338}
{"bond": "C3-C17", "length_angstrom": 1.536}
{"bond": "C17-C18", "length_angstrom": 1.514}
{"bond": "C18-F19", "length_angstrom": 1.394}
{"bond": "C18-S20", "length_angstrom": 1.795}
{"bond": "S20-C21", "length_angstrom": 1.838}
{"bond": "C21-N22", "length_angstrom": 1.432}
{"bond": "N22-C3", "length_angstrom": 1.437}
{"bond": "C16:C8", "length_angstrom": 1.385}

{"angle": "O1-C2-C3", "value_degrees": 122.7}
{"angle": "C2-C3-N4", "value_degrees": 107.8}
{"angle": "C2-C3-C17", "value_degrees": 110.6}
{"angle": "C2-C3-N22", "value_degrees": 108.0}
{"angle": "N4-C3-C17", "value_degrees": 109.5}
{"angle": "N4-C3-N22", "value_degrees": 105.9}
{"angle": "C17-C3-N22", "value_degrees": 114.7}
{"angle": "C3-N4-S5", "value_degrees": 127.0}
{"angle": "N4-S5-O6", "value_degrees": 105.0}
{"angle": "N4-S5-O7", "value_degrees": 110.0}
{"angle": "N4-S5-C8", "value_degrees": 104.2}
{"angle": "O6-S5-O7", "value_degrees": 122.0}
{"angle": "O6-S5-C8", "value_degrees": 107.8}
{"angle": "O7-S5-C8", "value_degrees": 106.5}

O=C[C@@]1(NS(=O)(=O)c2ccc(CCO)nc2)C[C@H](F)SCN1:

{"bond": "O1=C2", "length_angstrom": 1.203}
{"bond": "C2-C3", "length_angstrom": 1.534}
{"bond": "C3-N4", "length_angstrom": 1.454}
{"bond": "N4-S5", "length_angstrom": 1.632}
{"bond": "S5=O6", "length_angstrom": 1.427}
{"bond": "S5=O7", "length_angstrom": 1.424}
{"bond": "S5-C8", "length_angstrom": 1.760}
{"bond": "C8:C9", "length_angstrom": 1.390}
{"bond": "C9:C10", "length_angstrom": 1.384}
{"bond": "C10:C11", "length_angstrom": 1.397}
{"bond": "C11-C12", "length_angstrom": 1.503}
{"bond": "C12-C13", "length_angstrom": 1.526}
{"bond": "C13-O14", "length_angstrom": 1.410}
{"bond": "C11:N15", "length_angstrom": 1.342}
{"bond": "N15:C16", "length_angstrom": 1.334}
{"bond": "C3-C17", "length_angstrom": 1.544}
{"bond": "C17-C18", "length_angstrom": 1.517}
{"bond": "C18-F19", "length_angstrom": 1.403}
{"bond": "C18-S20", "length_angstrom": 1.789}
{"bond": "S20-C21", "length_angstrom": 1.830}
{"bond": "C21-N22", "length_angstrom": 1.433}
{"bond": "N22-C3", "length_angstrom": 1.447}
{"bond": "C16:C8", "length_angstrom": 1.389}

{"angle": "O1-C2-C3", "value_degrees": 121.6}
{"angle": "C2-C3-N4", "value_degrees": 109.6}
{"angle": "C2-C3-C17", "value_degrees": 104.8}
{"angle": "C2-C3-N22", "value_degrees": 107.6}
{"angle": "N4-C3-C17", "value_degrees": 107.6}
{"angle": "N4-C3-N22", "value_degrees": 112.7}
{"angle": "C17-C3-N22", "value_degrees": 114.4}
{"angle": "C3-N4-S5", "value_degrees": 122.3}
{"angle": "N4-S5-O6", "value_degrees": 105.7}
{"angle": "N4-S5-O7", "value_degrees": 105.5}
{"angle": "N4-S5-C8", "value_degrees": 108.0}
{"angle": "O6-S5-O7", "value_degrees": 122.9}
{"angle": "O6-S5-C8", "value_degrees": 107.3}
{"angle": "O7-S5-C8", "value_degrees": 106.8}

O=C[C@@]1(O)CCCCO1:

{"bond": "O1=C2", "length_angstrom": 1.205}
{"bond": "C2-C3", "length_angstrom": 1.524}
{"bond": "C3-O4", "length_angstrom": 1.390}
{"bond": "C3-C5", "length_angstrom": 1.523}
{"bond": "C5-C6", "length_angstrom": 1.525}
{"bond": "C6-C7", "length_angstrom": 1.524}
{"bond": "C7-C8", "length_angstrom": 1.516}
{"bond": "C8-O9", "length_angstrom": 1.430}
{"bond": "O9-C3", "length_angstrom": 1.413}

{"angle": "O1-C2-C3", "value_degrees": 121.8}
{"angle": "C2-C3-O4", "value_degrees": 110.0}
{"angle": "C2-C3-C5", "value_degrees": 111.8}
{"angle": "C2-C3-O9", "value_degrees": 102.3}
{"angle": "O4-C3-C5", "value_degrees": 109.3}
{"angle": "O4-C3-O9", "value_degrees": 112.4}
{"angle": "C5-C3-O9", "value_degrees": 111.1}
{"angle": "C3-C5-C6", "value_degrees": 110.1}
{"angle": "C5-C6-C7", "value_degrees": 109.5}
{"angle": "C6-C7-C8", "value_degrees": 109.7}
{"angle": "C7-C8-O9", "value_degrees": 111.1}
{"angle": "C8-O9-C3", "value_degrees": 112.9}

O=C[C@@]1(O)CCOC1:

{"bond": "O1=C2", "length_angstrom": 1.208}
{"bond": "C2-C3", "length_angstrom": 1.506}
{"bond": "C3-O4", "length_angstrom": 1.403}
{"bond": "C3-C5", "length_angstrom": 1.543}
{"bond": "C5-C6", "length_angstrom": 1.522}
{"bond": "C6-O7", "length_angstrom": 1.420}
{"bond": "O7-C8", "length_angstrom": 1.412}
{"bond": "C8-C3", "length_angstrom": 1.552}

{"angle": "O1-C2-C3", "value_degrees": 122.3}
{"angle": "C2-C3-O4", "value_degrees": 109.6}
{"angle": "C2-C3-C5", "value_degrees": 110.4}
{"angle": "C2-C3-C8", "value_degrees": 111.0}
{"angle": "O4-C3-C5", "value_degrees": 112.8}
{"angle": "O4-C3-C8", "value_degrees": 110.5}
{"angle": "C5-C3-C8", "value_degrees": 102.4}
{"angle": "C3-C5-C6", "value_degrees": 102.7}
{"angle": "C5-C6-O7", "value_degrees": 103.6}
{"angle": "C6-O7-C8", "value_degrees": 105.3}
{"angle": "O7-C8-C3", "value_degrees": 107.0}

O=C[C@@]1(OC(=O)c2cnn[nH]2)CCCN[C@@H]2CCCC[C@@H]2C1:

{"bond": "O1=C2", "length_angstrom": 1.204}
{"bond": "C2-C3", "length_angstrom": 1.523}
{"bond": "C3-O4", "length_angstrom": 1.472}
{"bond": "O4-C5", "length_angstrom": 1.331}
{"bond": "C5=O6", "length_angstrom": 1.210}
{"bond": "C5-C7", "length_angstrom": 1.465}
{"bond": "C7:C8", "length_angstrom": 1.374}
{"bond": "C8:N9", "length_angstrom": 1.357}
{"bond": "N9:N10", "length_angstrom": 1.309}
{"bond": "N10:N11", "length_angstrom": 1.330}
{"bond": "C3-C12", "length_angstrom": 1.539}
{"bond": "C12-C13", "length_angstrom": 1.533}
{"bond": "C13-C14", "length_angstrom": 1.526}
{"bond": "C14-N15", "length_angstrom": 1.456}
{"bond": "N15-C16", "length_angstrom": 1.464}
{"bond": "C16-C17", "length_angstrom": 1.530}
{"bond": "C17-C18", "length_angstrom": 1.524}
{"bond": "C18-C19", "length_angstrom": 1.523}
{"bond": "C19-C20", "length_angstrom": 1.523}
{"bond": "C20-C21", "length_angstrom": 1.531}
{"bond": "C21-C22", "length_angstrom": 1.530}
{"bond": "C22-C3", "length_angstrom": 1.540}
{"bond": "N11:C7", "length_angstrom": 1.351}
{"bond": "C21-C16", "length_angstrom": 1.533}

{"angle": "O1-C2-C3", "value_degrees": 125.0}
{"angle": "C2-C3-O4", "value_degrees": 107.0}
{"angle": "C2-C3-C12", "value_degrees": 117.2}
{"angle": "C2-C3-C22", "value_degrees": 107.8}
{"angle": "O4-C3-C12", "value_degrees": 105.0}
{"angle": "O4-C3-C22", "value_degrees": 100.7}
{"angle": "C12-C3-C22", "value_degrees": 117.2}
{"angle": "C3-O4-C5", "value_degrees": 117.6}
{"angle": "O4-C5-O6", "value_degrees": 125.6}
{"angle": "O4-C5-C7", "value_degrees": 111.6}
{"angle": "O6-C5-C7", "value_degrees": 122.8}
{"angle": "C5-C7-C8", "value_degrees": 135.4}
{"angle": "C5-C7-N11", "value_degrees": 120.8}
{"angle": "C8-C7-N11", "value_degrees": 103.8}